**Bonds broken and formed (calculated, gas phase, 298.15 K, bond dissociation enthalpies in kJ/mol, ±2 kJ/mol)**

C(=CC1CC1)c1ccco1 + ammonia, N → NC=Cc1ccco1 + cyclopropane, C1CC1
Broken: C-C in C(=CC1CC1)c1ccco1 469, N-H in ammonia, N 449
Formed: C-N in NC=Cc1ccco1 443, C-H in cyclopropane, C1CC1 455
ΔH = 918 - 898 = 20 kJ/mol